# Reaction energies, calculated (isolated molecules, 298.15 K, ±2 to 5 kJ/mol)

{"reaction": "CC1SCCCC1NN + chlorine, ClCl → CC1SC(Cl)CCC1NN + hydrogen chloride, Cl", "type": "chlorination of a saturated carbon", "reaction_enthalpy_kj_per_mol": -125, "delta_g_kj_per_mol": -122, "log10_k": 21.4}
{"reaction": "CC1SCCCC1NN + chlorine, ClCl → NNC1CCCSC1CCl + hydrogen chloride, Cl", "type": "chlorination of a saturated carbon", "reaction_enthalpy_kj_per_mol": -108, "delta_g_kj_per_mol": -110, "log10_k": 19.3}
{"reaction": "CC1SCCc2ccccc21 + chlorine, ClCl → CC1SCC(Cl)c2ccccc21 + hydrogen chloride, Cl", "type": "chlorination of a saturated carbon", "reaction_enthalpy_kj_per_mol": -124, "delta_g_kj_per_mol": -122, "log10_k": 21.3}
{"reaction": "CC1SCCc2ccccc21 + nitric acid, O[N+](=O)[O-] → CC1SCCc2cccc([N+](=O)[O-])c21 + water, O", "type": "nitration of the aromatic ring with nitric acid", "reaction_enthalpy_kj_per_mol": -113, "delta_g_kj_per_mol": -107, "log10_k": 18.7}
{"reaction": "CC1c2ccccc2CC(S)NC1NC(=O)c1nccnn1 + nitric acid, O[N+](=O)[O-] → CC1c2c(cccc2[N+](=O)[O-])CC(S)NC1NC(=O)c1nccnn1 + water, O", "type": "nitration of the aromatic ring with nitric acid", "reaction_enthalpy_kj_per_mol": -94, "delta_g_kj_per_mol": -88, "log10_k": 15.5}
{"reaction": "CC1c2ccccc2CC(S)NC1NC(=O)c1nccnn1 + methane, C → CC1c2ccccc2CC(S)NC1NC=O + Cc1nccnn1", "type": "exchange of groups with methane", "reaction_enthalpy_kj_per_mol": 24, "delta_g_kj_per_mol": 10, "log10_k": -1.8}
{"reaction": "CC1c2n[nH]nc2OC1(C)Cl + chlorine, ClCl → CC1(Cl)Oc2n[nH]nc2C1(C)Cl + hydrogen chloride, Cl", "type": "chlorination of a saturated carbon", "reaction_enthalpy_kj_per_mol": -116, "delta_g_kj_per_mol": -112, "log10_k": 19.6}
{"reaction": "CC=C(NN)C1CN1 + hydrogen chloride, Cl → CCC(Cl)(NN)C1CN1", "type": "addition of hydrogen chloride to the C=C bond", "reaction_enthalpy_kj_per_mol": -61, "delta_g_kj_per_mol": -13, "log10_k": 2.2}
{"reaction": "CC=C(NN)C1CN1 + bromine, BrBr → CC(Br)C(Br)(NN)C1CN1", "type": "addition of bromine to the C=C bond", "reaction_enthalpy_kj_per_mol": -125, "delta_g_kj_per_mol": -73, "log10_k": 12.8}
{"reaction": "CC=C(c1n[nH]c(C(C)(C)C(=O)O)n1)C(CO)(OC)C(C)=O + chlorine, ClCl → CC=C(c1n[nH]c(C(C)(C)C(=O)O)n1)C(OC)(C(C)=O)C(O)Cl + hydrogen chloride, Cl", "type": "chlorination of a saturated carbon", "reaction_enthalpy_kj_per_mol": -121, "delta_g_kj_per_mol": -120, "log10_k": 21.0}
{"reaction": "CC=C(c1n[nH]c(C(C)(C)C(=O)O)n1)C(CO)(OC)C(C)=O + methylamine, CN → CC=C(c1n[nH]c(C(C)(C)C(=O)O)n1)C(CO)(OC)C(C)=NC + water, O", "type": "imine formation with methylamine", "reaction_enthalpy_kj_per_mol": 8, "delta_g_kj_per_mol": 11, "log10_k": -1.8}